Conformers (computed, gas phase, atoms numbered as in the SMILES, hydrogens last, ±0.4 kJ/mol):

C=C/C=C(/C(=O)O)C1CCC1

conformer  shape                                                                       relative energy (kJ/mol)
1          C1-C2-C3-C4 179°; C3-C4-C5-O6 -179°; C4-C5-O7-H16 -180°; C3-C4-C8-C9 126°   0.0
2          C1-C2-C3-C4 180°; C3-C4-C5-O6 -165°; C4-C5-O7-H16 -178°; C3-C4-C8-C9 -135°  2.5
3          C1-C2-C3-C4 -179°; C3-C4-C5-O6 0°; C4-C5-O7-H16 -180°; C3-C4-C8-C9 -124°    4.8
4          C1-C2-C3-C4 180°; C3-C4-C5-O6 1°; C4-C5-O7-H16 -180°; C3-C4-C8-C9 54°       9.8

C=C/C=C(\C(=O)O)C1CCC1

conformer  shape                                                                      relative energy (kJ/mol)
1          C1-C2-C3-C4 -179°; C3-C4-C5-O6 -17°; C4-C5-O7-H16 180°; C3-C4-C8-C9 119°   0.0
2          C1-C2-C3-C4 179°; C3-C4-C5-O6 -164°; C4-C5-O7-H16 180°; C3-C4-C8-C9 -13°   2.3
3          C1-C2-C3-C4 -180°; C3-C4-C5-O6 27°; C4-C5-O7-H16 -180°; C3-C4-C8-C9 -135°  7.0
4          C1-C2-C3-C4 180°; C3-C4-C5-O6 8°; C4-C5-O7-H16 -180°; C3-C4-C8-C9 98°      7.0
5          C1-C2-C3-C4 -179°; C3-C4-C5-O6 10°; C4-C5-O7-H16 -180°; C3-C4-C8-C9 120°   7.3

N#C[C@@H]1C[C@H](F)N1CN

conformer  shape                                 relative energy (kJ/mol)
1          C5-N7-C8-N9 57°; N7-C8-N9-H16 137°    0.0
2          C5-N7-C8-N9 172°; N7-C8-N9-H16 -172°  4.1
3          C5-N7-C8-N9 61°; N7-C8-N9-H16 -60°    4.5
4          C5-N7-C8-N9 -63°; N7-C8-N9-H16 -65°   7.1

17
N#C[C@@H]1C[C@H](F)N1CN conformer 1, 0.0 kJ/mol
N 0.991 -3.345 -0.514
C 0.582 -2.266 -0.587
C 0.053 -0.906 -0.682
C 0.624 0.041 -1.762
C 0.657 1.079 -0.642
F 1.802 1.825 -0.529
N 0.558 0.025 0.339
C -0.210 0.223 1.551
N -1.603 0.574 1.295
H -1.038 -0.943 -0.712
H 1.630 -0.237 -2.060
H -0.004 0.243 -2.622
H -0.179 1.782 -0.644
H 0.315 0.982 2.131
H -0.170 -0.710 2.110
H -2.232 0.072 1.903
H -1.776 1.559 1.426

17
N#C[C@@H]1C[C@H](F)N1CN conformer 2, 4.1 kJ/mol
N -1.949 -1.920 -1.814
C -1.254 -1.079 -1.431
C -0.343 -0.021 -1.000
C 1.071 0.006 -1.627
C 1.565 0.219 -0.198
F 2.622 -0.556 0.201
N 0.292 -0.227 0.313
C -0.285 0.439 1.460
N -1.626 -0.070 1.630
H -0.857 0.941 -1.078
H 1.272 0.785 -2.353
H 1.373 -0.967 -2.002
H 1.819 1.251 0.062
H 0.394 0.266 2.301
H -0.358 1.523 1.298
H -2.130 0.453 2.330
H -1.605 -1.042 1.910

17
N#C[C@@H]1C[C@H](F)N1CN conformer 3, 4.5 kJ/mol
N 3.043 1.706 -0.181
C 1.963 1.306 -0.286
C 0.597 0.802 -0.436
C -0.581 1.721 -0.039
C -1.136 0.487 0.671
F -1.592 0.673 1.951
N 0.161 -0.130 0.610
C 0.327 -1.569 0.463
N -0.195 -2.207 -0.724
H 0.478 0.416 -1.453
H -1.165 2.147 -0.847
H -0.286 2.480 0.678
H -1.933 -0.038 0.136
H -0.142 -2.021 1.334
H 1.395 -1.775 0.518
H -1.193 -2.097 -0.827
H 0.261 -1.902 -1.571

17
N#C[C@@H]1C[C@H](F)N1CN conformer 4, 7.1 kJ/mol
N -2.274 -0.887 -2.590
C -1.444 -0.916 -1.785
C -0.394 -0.972 -0.768
C -0.693 -1.700 0.562
C -0.057 -0.480 1.229
F -0.763 0.045 2.275
N -0.195 0.267 -0.003
C 0.873 1.152 -0.417
N 1.004 2.183 0.585
H 0.524 -1.341 -1.235
H -0.222 -2.664 0.710
H -1.757 -1.746 0.774
H 0.975 -0.598 1.567
H 1.833 0.620 -0.479
H 0.619 1.503 -1.424
H 0.172 2.758 0.608
H 1.797 2.777 0.391